# Calculated reaction thermochemistry (gas phase, 298.15 K, ±0.6 kcal/mol)

reaction,type,heat of reaction (kcal/mol),ΔG (kcal/mol)
OB(O)c1cnns1 + ClCl ⇌ OB(O)c1snnc1Cl + Cl,chlorination of the aromatic ring,-25.4,-24.6
OB(O)c1cnns1 + O[N+](=O)[O-] ⇌ O=[N+]([O-])c1nnsc1B(O)O + O,nitration of the aromatic ring with nitric acid,-27.8,-25.6